Relaxed molecules, calculated positions (bohr). Atoms in the order of the SMILES, hydrogens last

atom x y z
C1 -6.080 -3.566 0.456
C2 -4.400 -1.309 0.106
O3 -5.208 0.784 -0.355
C4 -1.589 -1.777 0.349
N5 -0.262 0.541 -0.081
C6 2.267 0.726 -0.027
S7 4.172 -1.716 0.569
N8 3.271 3.047 -0.489
Si9 6.546 3.526 -0.493
H10 -5.656 -4.975 -0.986
H11 -8.046 -3.002 0.321
H12 -5.717 -4.438 2.285
H13 -1.183 -2.543 2.226
H14 -1.012 -3.233 -0.997
H15 -1.369 2.053 -0.439
H16 2.064 4.475 -0.863
H17 7.681 3.068 1.995
H18 7.820 2.079 -2.486
H19 6.696 6.252 -1.092

SMILES: CC(=O)CNC(=S)N[SiH3]

atom x y z
C1 -1.390 -4.630 1.931
S2 1.718 -3.935 3.151
O3 1.827 -5.267 5.659
C4 0.957 -0.754 4.293
O5 0.664 -0.826 6.760
C6 0.780 1.333 2.847
C7 1.167 1.162 0.135
O8 1.583 -0.858 -0.921
C9 1.066 3.598 -1.358
C10 0.813 3.108 -4.165
C11 -1.654 1.836 -4.771
O12 -3.364 1.503 -3.308
O13 -1.769 1.118 -7.208
H14 -1.841 -3.347 0.395
H15 -2.706 -4.463 3.501
H16 -1.317 -6.573 1.265
H17 1.004 -2.627 7.226
H18 0.350 3.125 3.723
H19 -0.503 4.734 -0.660
H20 2.798 4.650 -0.961
H21 2.332 1.903 -4.854
H22 0.892 4.866 -5.239
H23 -3.406 0.346 -7.440

SMILES: C[S@](=O)/C(O)=C\C(=O)CCC(=O)O

atom x y z
C1 2.280 -3.795 -0.929
C2 0.971 -1.644 -1.042
C3 1.185 0.329 0.907
N4 1.216 3.002 0.217
C5 -0.993 2.046 1.562
C6 -3.392 1.757 0.151
O7 -3.543 1.947 -2.122
H8 2.114 -5.210 -2.390
H9 3.547 -4.188 0.625
H10 -0.275 -1.268 -2.621
H11 2.434 -0.123 2.464
H12 0.715 3.157 -1.637
H13 -1.179 2.637 3.510
H14 -5.078 1.349 1.301

SMILES: C=C[C@H]1N[C@H]1C=O

atom x y z
O1 9.264 4.831 -1.714
N2 8.263 4.513 0.342
O3 9.103 5.286 2.351
C4 5.879 3.101 0.407
C5 4.697 2.712 2.711
C6 2.441 1.376 2.751
C7 1.376 0.437 0.523
C8 -1.023 -0.989 0.583
C9 -1.530 -2.681 2.540
C10 -3.783 -4.033 2.575
C11 -5.546 -3.706 0.661
C12 -5.067 -2.013 -1.300
C13 -7.025 -1.658 -3.323
F14 -6.144 -0.101 -5.226
C15 -2.816 -0.667 -1.333
C16 2.624 0.872 -1.767
C17 4.881 2.201 -1.842
H18 5.531 3.462 4.411
H19 1.476 1.096 4.528
H20 -0.139 -2.986 4.006
H21 -4.149 -5.359 4.084
H22 -7.294 -4.769 0.690
H23 -7.527 -3.465 -4.175
H24 -8.728 -0.790 -2.551
H25 -2.475 0.667 -2.840
H26 1.841 0.127 -3.499
H27 5.871 2.534 -3.592

SMILES: O=[N+]([O-])c1ccc(-c2cccc(CF)c2)cc1

atom x y z
O1 -5.722 3.153 0.532
B2 -3.193 2.702 0.753
O3 -1.807 4.755 1.427
C4 -1.993 -0.024 0.270
C5 -3.819 -1.876 -1.000
C6 -2.742 -4.541 -1.119
C7 -0.098 -4.527 -2.129
C8 1.324 -2.451 -2.226
C9 0.505 0.104 -1.247
C10 2.603 1.235 0.265
C11 4.057 3.332 -0.029
C12 5.782 3.375 2.063
C13 5.240 1.302 3.456
O14 3.309 -0.026 2.398
H15 -6.654 1.693 0.015
H16 -0.026 4.415 1.517
H17 -1.508 -0.818 2.125
H18 -4.231 -1.229 -2.919
H19 -5.613 -1.932 0.025
H20 -2.762 -5.394 0.765
H21 -3.930 -5.741 -2.305
H22 0.674 -6.292 -2.823
H23 3.209 -2.546 -3.018
H24 0.257 1.366 -2.871
H25 3.917 4.670 -1.553
H26 7.217 4.758 2.458
H27 6.005 0.537 5.174

SMILES: OB(O)[C@H]1CCC=C[C@@H]1c1ccco1

atom x y z
C1 1.601 0.196 -10.493
C2 1.709 -0.528 -7.750
C3 1.850 -3.054 -7.015
C4 1.909 -3.721 -4.478
C5 1.796 -1.886 -2.579
C6 1.881 -2.686 0.077
C7 0.664 -1.653 2.062
C8 -1.167 0.391 1.962
C9 -2.189 1.553 3.979
C10 -1.618 1.093 6.715
C11 -0.861 3.567 7.998
C12 -3.925 -0.054 8.022
C13 1.704 0.650 -3.319
C14 1.657 1.307 -5.861
H15 -0.350 0.446 -11.110
H16 2.451 -1.257 -11.676
H17 2.592 1.966 -10.831
H18 1.926 -4.515 -8.446
H19 2.032 -5.693 -3.952
H20 3.041 -4.334 0.448
H21 1.013 -2.499 3.890
H22 -1.810 0.964 0.106
H23 -3.611 2.992 3.625
H24 -0.045 -0.226 6.881
H25 -2.394 4.941 7.861
H26 -0.462 3.258 9.996
H27 0.809 4.384 7.116
H28 -3.553 -0.364 10.025
H29 -5.543 1.216 7.865
H30 -4.446 -1.852 7.166
H31 1.732 2.116 -1.900
H32 1.607 3.286 -6.384

SMILES: Cc1ccc(/C=C\C=C/C(C)C)cc1

atom x y z
C1 5.438 -1.160 5.251
O2 3.936 0.024 3.337
C3 3.010 -1.571 1.593
O4 3.424 -3.809 1.598
C5 1.365 -0.199 -0.289
C6 0.999 -1.738 -2.694
C7 -0.737 -0.355 -4.530
C8 -3.284 0.242 -3.315
C9 -2.902 1.752 -0.914
O10 -5.353 2.138 0.200
N11 -5.362 4.429 1.569
O12 -7.313 4.749 2.573
C13 -1.193 0.394 0.945
H14 4.328 -2.559 6.266
H15 7.070 -2.078 4.409
H16 6.023 0.351 6.504
H17 2.297 1.592 -0.730
H18 0.189 -3.567 -2.190
H19 2.825 -2.121 -3.566
H20 -1.022 -1.489 -6.225
H21 0.162 1.406 -5.134
H22 -4.494 1.295 -4.606
H23 -4.261 -1.514 -2.836
H24 -2.115 3.609 -1.361
H25 -0.931 1.552 2.630
H26 -2.107 -1.369 1.516

SMILES: COC(=O)[C@H]1CCC[C@@H](ON=O)C1

atom x y z
C1 4.449 1.199 6.189
C2 4.279 0.080 3.943
C3 1.851 -0.882 2.888
Cl4 2.119 -4.259 2.456
C5 1.190 0.359 0.385
C6 -1.312 -0.525 -0.733
C7 -3.509 -0.016 0.961
C8 -4.825 -1.841 2.087
O9 -1.770 0.893 -3.024
C10 -0.641 0.010 -5.129
C11 -1.299 1.615 -7.368
O12 0.703 -1.825 -5.169
H13 2.806 1.423 7.385
H14 6.229 1.911 6.888
H15 5.934 -0.160 2.760
H16 0.330 -0.635 4.248
H17 2.691 -0.007 -0.978
H18 1.089 2.397 0.707
H19 -1.199 -2.522 -1.205
H20 -3.961 1.956 1.289
H21 -4.373 -3.810 1.771
H22 -6.370 -1.414 3.350
H23 -3.339 1.629 -7.634
H24 -0.371 0.870 -9.035
H25 -0.702 3.553 -7.030

SMILES: C=C[C@H](Cl)C[C@@H](C=C)OC(C)=O